## Geometry and vibrations, calculated (gas phase, Å, at the energy minimum)

### Nc1nnc(OC(F)(F)F)nc1/N=C/[C@]12CCCC[C@@H]1CSC2, C13H16F3N5OS

39
Nc1nnc(OC(F)(F)F)nc1/N=C/[C@]12CCCC[C@@H]1CSC2 C13H16F3N5OS
C 1.83 -0.49 -1.91
H 2.88 -0.62 -2.20
H 2.80 3.10 -0.73
C -2.20 -1.83 1.32
N -3.43 -1.78 1.78
H 0.06 -1.73 -1.97
N -1.75 -2.98 0.72
C 1.28 0.68 -2.71
H 1.16 2.53 -0.55
H 3.71 0.85 -0.39
C 2.09 1.95 -2.41
H 2.25 -1.63 1.24
C -1.35 -0.69 1.37
F -5.05 1.05 4.20
S 1.82 -2.89 -0.77
H 2.66 1.28 0.96
H 1.33 0.45 -3.78
H -2.29 -3.80 0.91
C -4.77 1.80 3.15
N -1.79 0.45 1.83
C 2.15 2.25 -0.91
C 2.67 1.05 -0.11
N -3.88 -0.60 2.27
H 3.10 1.81 -2.78
H 0.22 0.84 -2.47
C -3.07 0.41 2.25
C 0.46 -0.06 0.12
C 2.49 -1.49 0.19
N -0.03 -0.86 0.98
F -5.66 1.55 2.20
H -0.75 -3.08 0.63
H 3.57 -1.46 0.06
C 1.14 -1.82 -2.09
F -4.87 3.07 3.51
H -0.15 0.75 -0.28
H 1.35 -2.28 -3.05
H 1.67 2.80 -2.94
O -3.48 1.63 2.72
C 1.86 -0.23 -0.39

Harmonic vibrations (cm^-1): 18, 24, 37, 53, 69, 82, 108, 127, 139, 150, 188, 224, 242, 269, 280, 317, 328, 342, 354, 380, 384, 399, 431, 454, 461, 474, 500, 507, 523, 529, 552, 565, 602, 623, 627, 643, 715, 719, 735, 746, 763, 808, 814, 831, 843, 861, 875, 896, 919, 926, 955, 961, 995, 1001, 1052, 1069, 1082, 1092, 1106, 1107, 1131, 1152, 1164, 1175, 1179, 1214, 1236, 1248, 1255, 1256, 1260, 1278, 1286, 1296, 1322, 1345, 1357, 1374, 1377, 1381, 1390, 1395, 1403, 1429, 1477, 1486, 1491, 1497, 1498, 1502, 1515, 1585, 1606, 1652, 1710, 3004, 3024, 3026, 3034, 3039, 3044, 3070, 3076, 3079, 3082, 3085, 3093, 3121, 3138, 3536, 3682
Zero-point energy: 8.179 eV
Entropy at 298.15 K (vibrations below 60 cm^-1 counted as 60): 612.2 J/(mol K)
Rotational constants (GHz): 0.445, 0.116, 0.100

### Nc1nnc(OC(F)(F)F)nc1/N=C\[C@]12CCCC[C@@H]1CSC2, C13H16F3N5OS

39
Nc1nnc(OC(F)(F)F)nc1/N=C\[C@]12CCCC[C@@H]1CSC2 C13H16F3N5OS
N -2.63 1.41 2.60
H 3.45 -2.13 -1.76
H 0.82 1.11 4.13
H 1.48 -1.08 1.35
H 2.93 -2.91 0.57
H 1.65 1.47 2.69
C 2.14 -2.54 -0.09
C -0.04 -1.27 -0.16
H 2.39 -0.70 -4.00
C 0.55 -0.28 -1.17
C -0.35 1.27 2.51
H 2.15 1.24 -0.97
C 2.72 -1.60 -1.14
N -1.54 1.71 0.51
O -3.77 1.85 0.64
C 1.20 0.93 -0.54
H 2.83 0.56 -2.85
N 0.86 1.03 3.13
H 3.26 -0.78 -0.65
S 0.56 0.84 -3.61
C 2.04 -0.13 -3.15
H 1.72 -3.42 -0.60
H -0.83 -0.81 0.44
F -5.18 0.57 1.81
H 0.59 -2.58 1.42
H -1.06 -0.63 -2.56
F -5.09 2.68 2.24
F -5.89 1.99 0.37
C 1.04 -1.87 0.73
H -1.09 1.00 -1.86
C -0.45 0.21 -2.23
C -4.96 1.77 1.29
C -0.39 1.51 1.10
C -2.60 1.65 1.32
N 0.81 1.66 0.43
N -1.45 1.23 3.22
H -0.52 -2.06 -0.73
C 1.60 -1.04 -2.01
H 1.07 -1.88 -2.45

Harmonic vibrations (cm^-1): 20, 27, 37, 55, 73, 82, 113, 134, 143, 147, 196, 211, 232, 281, 303, 309, 337, 345, 363, 382, 386, 412, 434, 453, 459, 468, 475, 520, 537, 550, 564, 604, 625, 629, 635, 659, 708, 722, 737, 750, 761, 796, 809, 829, 840, 856, 868, 894, 916, 919, 950, 957, 966, 996, 1043, 1066, 1084, 1093, 1103, 1118, 1135, 1138, 1159, 1174, 1180, 1209, 1234, 1240, 1250, 1258, 1258, 1280, 1286, 1296, 1314, 1343, 1365, 1373, 1382, 1384, 1389, 1398, 1409, 1448, 1476, 1492, 1495, 1496, 1502, 1509, 1516, 1584, 1600, 1646, 1724, 3009, 3019, 3025, 3030, 3039, 3054, 3056, 3075, 3083, 3089, 3109, 3115, 3124, 3144, 3554, 3671
Zero-point energy: 8.190 eV
Entropy at 298.15 K (vibrations below 60 cm^-1 counted as 60): 608.1 J/(mol K)
Rotational constants (GHz): 0.407, 0.141, 0.121

### O=C(C[SiH3])Cc1ccncc1, C8H11NOSi

22
O=C(C[SiH3])Cc1ccncc1 C8H11NOSi
Si 1.79 1.42 0.62
H 0.39 1.84 0.83
H -3.20 1.71 -0.33
C -1.81 -0.23 1.86
C 1.96 0.36 -0.94
H -0.01 -1.22 -2.19
C -0.85 -0.73 -0.29
H -1.88 -0.41 2.92
C 0.14 -1.46 -1.14
C -0.93 -0.97 1.08
H -0.30 -1.73 1.54
H -1.68 0.49 -1.86
H 0.05 -2.54 -1.00
H 1.38 0.83 -1.74
H 2.62 2.63 0.44
H 3.02 0.38 -1.21
C -2.54 0.94 0.05
O 2.32 -1.88 -0.25
H 2.27 0.66 1.78
C 1.56 -1.07 -0.74
N -2.61 0.72 1.37
C -1.69 0.26 -0.80

Harmonic vibrations (cm^-1): 36, 40, 64, 98, 136, 184, 232, 303, 381, 386, 473, 510, 523, 548, 615, 641, 678, 750, 757, 811, 841, 867, 888, 892, 941, 948, 962, 975, 982, 1006, 1008, 1074, 1093, 1110, 1152, 1180, 1230, 1243, 1261, 1281, 1308, 1370, 1446, 1449, 1479, 1531, 1611, 1645, 1758, 2255, 2267, 2274, 3052, 3058, 3118, 3126, 3171, 3173, 3188, 3191
Zero-point energy: 4.623 eV
Entropy at 298.15 K (vibrations below 60 cm^-1 counted as 60): 440.5 J/(mol K)
Rotational constants (GHz): 1.470, 0.717, 0.616

### CC(=O)NCNC#Cc1nnsn1, C6H7N5OS

20
CC(=O)NCNC#Cc1nnsn1 C6H7N5OS
C 1.11 1.24 -1.34
N -0.38 3.83 -3.20
N 1.62 3.55 -1.81
H 2.02 -1.09 0.56
C 0.38 -1.96 -0.34
C -1.70 -0.98 2.65
S 0.92 4.72 -2.67
C 1.33 0.16 -0.83
N 1.53 -1.07 -0.33
C 0.84 2.48 -1.95
C -0.54 -1.50 1.84
N -0.71 -1.53 0.49
H -1.32 -0.46 3.52
H 0.03 -2.05 -1.36
O 0.49 -1.90 2.35
H -1.47 -1.01 0.08
H -2.29 -1.83 2.99
H -2.34 -0.32 2.07
N -0.29 2.63 -2.73
H 0.73 -2.93 0.01

Harmonic vibrations (cm^-1): 20, 26, 44, 53, 75, 88, 139, 160, 289, 314, 368, 423, 429, 444, 455, 509, 549, 572, 623, 628, 670, 708, 740, 812, 867, 877, 950, 1003, 1027, 1062, 1095, 1138, 1151, 1208, 1278, 1331, 1351, 1407, 1419, 1468, 1476, 1483, 1496, 1535, 1542, 1747, 2316, 3059, 3105, 3136, 3166, 3167, 3564, 3655
Zero-point energy: 3.857 eV
Entropy at 298.15 K (vibrations below 60 cm^-1 counted as 60): 489.6 J/(mol K)
Rotational constants (GHz): 1.736, 0.252, 0.241

### CO[C@H]1O[C@@H]1C(=O)O, C4H6O4

14
CO[C@H]1O[C@@H]1C(=O)O C4H6O4
H 0.85 1.40 2.40
O -2.30 -0.73 -1.34
H 0.70 0.62 -1.60
C 1.29 0.41 2.26
O -0.82 -0.76 -3.03
H 2.32 0.41 2.60
O 1.31 0.06 0.88
H 0.72 -0.32 2.84
H -1.54 -1.25 -3.44
O -0.61 1.15 0.00
C 0.05 -0.05 0.38
H -0.61 -0.76 0.87
C -0.15 0.27 -1.03
C -1.22 -0.45 -1.78

Harmonic vibrations (cm^-1): 54, 82, 150, 170, 206, 293, 382, 487, 562, 618, 658, 760, 856, 926, 970, 1008, 1115, 1142, 1154, 1184, 1192, 1254, 1272, 1329, 1401, 1466, 1502, 1510, 1518, 1834, 3027, 3102, 3127, 3165, 3192, 3772
Zero-point energy: 2.879 eV
Entropy at 298.15 K (vibrations below 60 cm^-1 counted as 60): 375.0 J/(mol K)
Rotational constants (GHz): 5.898, 1.075, 1.014

### CN(C)[C@H](C#N)C[N+](=O)[O-], C5H9N3O2

19
CN(C)[C@H](C#N)C[N+](=O)[O-] C5H9N3O2
H -1.38 1.22 -1.08
H 0.88 -1.08 2.14
C 0.36 0.72 0.16
N 0.19 -0.72 0.16
C -0.16 1.37 1.39
H -0.07 2.43 -1.09
H 2.12 -1.07 0.87
N 0.26 0.75 -2.28
H -1.56 -0.84 1.37
H -1.84 -0.76 -0.38
H -1.22 -2.23 0.33
N -0.59 1.83 2.36
C -1.19 -1.15 0.39
O -0.51 0.21 -3.05
H 1.00 -2.43 1.01
O 1.47 0.83 -2.43
C -0.30 1.37 -1.05
C 1.10 -1.35 1.10
H 1.43 0.92 0.10

Harmonic vibrations (cm^-1): 42, 69, 80, 119, 131, 220, 244, 262, 294, 361, 410, 430, 462, 543, 610, 666, 732, 798, 931, 973, 984, 1067, 1076, 1125, 1138, 1196, 1200, 1260, 1296, 1323, 1374, 1400, 1413, 1450, 1475, 1488, 1497, 1508, 1514, 1524, 1625, 2278, 2976, 2983, 3088, 3092, 3102, 3112, 3139, 3144, 3192
Zero-point energy: 4.117 eV
Entropy at 298.15 K (vibrations below 60 cm^-1 counted as 60): 428.1 J/(mol K)
Rotational constants (GHz): 1.951, 0.950, 0.829